# Reaction energies (calculated, isolated molecules, 298.15 K, ±3 kJ/mol)

reaction	type	heat of reaction (kJ/mol)	ΔG (kJ/mol)
CC(=O)CC(O)[Si](C)(C)C + methane, C ⇌ ethane, CC + C[Si](C)(C)C(O)CC=O	exchange of groups with methane	43.3	41.7